Calculated positions (Å), relaxed molecules. Atoms in the order of the SMILES, hydrogens last

CC(=O)O/C=C\OCCc1ccccc1

{"atoms": ["C", "C", "O", "O", "C", "C", "O", "C", "C", "C", "C", "C", "C", "C", "C", "H", "H", "H", "H", "H", "H", "H", "H", "H", "H", "H", "H", "H", "H"],
 "positions": [[-0.529, 1.031, -4.598], [-0.464, -0.18, -3.719], [-0.998, -1.235, -3.933], [0.298, 0.074, -2.628], [0.461, -0.963, -1.73], [1.184, -0.773, -0.629], [1.819, 0.396, -0.367], [2.336, 0.535, 0.949], [1.347, 1.237, 1.871], [0.08, 0.451, 2.068], [-1.049, 0.715, 1.296], [-2.201, -0.051, 1.438], [-2.237, -1.094, 2.356], [-1.116, -1.365, 3.134], [0.033, -0.596, 2.99], [0.461, 1.23, -5.004], [-1.231, 0.855, -5.404], [-0.826, 1.899, -4.014], [-0.023, -1.895, -1.962], [1.295, -1.576, 0.086], [3.242, 1.13, 0.854], [2.605, -0.446, 1.348], [1.119, 2.217, 1.45], [1.843, 1.397, 2.832], [-1.017, 1.515, 0.569], [-3.067, 0.163, 0.828], [-3.132, -1.69, 2.467], [-1.136, -2.171, 3.853], [0.902, -0.808, 3.601]]}

Double bonds: C2=O3, C5=C6
Aromatic bonds: C10:C11, C10:C15, C11:C12, C12:C13, C13:C14, C14:C15

Angles: C1–C2–O3 126°, C1–C2–O4 110°, O3–C2–O4 124°, C2–O4–C5 117°, O4–C5–C6 120°, C5–C6–O7 123°, C6–O7–C8 116°, O7–C8–C9 112°, C8–C9–C10 113°, C9–C10–C11 121°, C9–C10–C15 120°, C11–C10–C15 119°, C10–C11–C12 121°, C11–C12–C13 120°, C12–C13–C14 120°, C13–C14–C15 120°, C10–C15–C14 121°

C5=C6 Z: O4 and O7 on the same side

CC#CNC(=O)NB(O)O

{"atoms": ["C", "C", "C", "N", "C", "O", "N", "B", "O", "O", "H", "H", "H", "H", "H", "H", "H"],
 "positions": [[0.296, -0.187, 3.578], [0.455, -0.692, 2.218], [0.592, -1.123, 1.1], [0.728, -1.564, -0.169], [0.338, -0.866, -1.296], [0.521, -1.35, -2.404], [-0.238, 0.347, -1.071], [-0.704, 1.217, -2.135], [-1.26, 2.394, -1.736], [-0.589, 0.876, -3.436], [-0.164, 0.8, 3.558], [1.259, -0.101, 4.077], [-0.342, -0.844, 4.166], [1.155, -2.456, -0.353], [-0.333, 0.63, -0.108], [-1.54, 2.919, -2.486], [-0.172, 0.001, -3.501]]}

Double bond: C5=O6
Triple bond: C2#C3

Angles: C1–C2–C3 179°, C2–C3–N4 178°, C3–N4–C5 125°, N4–C5–O6 120°, N4–C5–N7 116°, O6–C5–N7 124°, C5–N7–B8 123°, N7–B8–O9 116°, N7–B8–O10 122°, O9–B8–O10 122°

CC#C[C@H]1C[C@H]1c1ccc(C)cc1

{"atoms": ["C", "C", "C", "C", "C", "C", "C", "C", "C", "C", "C", "C", "C", "H", "H", "H", "H", "H", "H", "H", "H", "H", "H", "H", "H", "H", "H"],
 "positions": [[0.901, -2.152, -2.94], [1.13, -0.779, -2.505], [1.311, 0.356, -2.135], [1.507, 1.694, -1.648], [0.323, 2.631, -1.553], [0.928, 2.088, -0.297], [0.206, 1.08, 0.526], [0.903, 0.014, 1.096], [0.244, -0.934, 1.868], [-1.13, -0.846, 2.096], [-1.834, -1.863, 2.949], [-1.823, 0.217, 1.524], [-1.164, 1.168, 0.75], [0.532, -2.759, -2.115], [0.167, -2.19, -3.743], [1.824, -2.602, -3.304], [2.457, 2.146, -1.9], [0.484, 3.669, -1.802], [-0.626, 2.219, -1.858], [1.552, 2.775, 0.262], [1.966, -0.082, 0.915], [0.802, -1.759, 2.293], [-1.749, -1.608, 4.007], [-1.404, -2.855, 2.815], [-2.893, -1.914, 2.706], [-2.891, 0.304, 1.682], [-1.723, 1.984, 0.311]]}

Triple bond: C2#C3
Aromatic bonds: C7:C8, C7:C13, C8:C9, C9:C10, C10:C12, C12:C13

Angles: C1–C2–C3 179°, C2–C3–C4 178°, C3–C4–C5 119°, C3–C4–C6 119°, C5–C4–C6 59°, C4–C5–C6 61°, C4–C6–C5 60°, C4–C6–C7 120°, C5–C6–C7 121°, C6–C7–C8 120°, C6–C7–C13 122°, C8–C7–C13 118°, C7–C8–C9 121°, C8–C9–C10 121°, C9–C10–C11 121°, C9–C10–C12 118°, C11–C10–C12 121°, C10–C12–C13 121°, C7–C13–C12 121°

CN(/C=C\[C@H]1CO1)C[C@@H]1CO1

{"atoms": ["C", "N", "C", "C", "C", "C", "O", "C", "C", "C", "O", "H", "H", "H", "H", "H", "H", "H", "H", "H", "H", "H", "H", "H"],
 "positions": [[0.718, -1.26, -2.33], [0.22, -0.527, -1.182], [-0.194, 0.766, -1.355], [-0.739, 1.637, -0.478], [-0.977, 1.431, 0.963], [-1.864, 2.313, 1.716], [-2.296, 0.992, 1.389], [-0.241, -1.338, -0.078], [0.805, -1.563, 0.983], [1.948, -0.67, 1.152], [2.1, -1.947, 0.518], [1.132, -0.566, -3.056], [-0.075, -1.843, -2.81], [1.509, -1.936, -2.013], [-0.032, 1.125, -2.365], [-1.02, 2.596, -0.889], [-0.192, 0.94, 1.525], [-2.381, 3.103, 1.183], [-1.685, 2.492, 2.769], [-1.126, -0.892, 0.373], [-0.54, -2.314, -0.471], [0.462, -2.126, 1.846], [2.046, 0.176, 0.485], [2.422, -0.587, 2.121]]}

Double bond: C3=C4

Angles: C1–N2–C3 119°, C1–N2–C8 116°, C3–N2–C8 122°, N2–C3–C4 130°, C3–C4–C5 128°, C4–C5–C6 121°, C4–C5–O7 118°, C6–C5–O7 59°, C5–C6–O7 60°, C5–O7–C6 61°, N2–C8–C9 114°, C8–C9–C10 122°, C8–C9–O11 116°, C10–C9–O11 60°, C9–C10–O11 59°, C9–O11–C10 61°

C3=C4 Z: N2 and C5 on the same side

C/C(=C\C1CC1)Oc1ccccc1

{"atoms": ["C", "C", "C", "C", "C", "C", "O", "C", "C", "C", "C", "C", "C", "H", "H", "H", "H", "H", "H", "H", "H", "H", "H", "H", "H", "H", "H"],
 "positions": [[0.553, -2.319, -1.468], [0.205, -1.195, -0.556], [-0.477, -0.088, -0.873], [-1.006, 0.2, -2.233], [-0.75, 1.556, -2.832], [-0.079, 0.343, -3.412], [0.687, -1.465, 0.707], [0.469, -0.521, 1.691], [1.396, 0.496, 1.877], [1.198, 1.415, 2.901], [0.083, 1.316, 3.727], [-0.836, 0.291, 3.529], [-0.647, -0.633, 2.506], [0.12, -3.245, -1.09], [1.634, -2.453, -1.502], [0.182, -2.134, -2.471], [-0.686, 0.636, -0.097], [-1.979, -0.22, -2.459], [-1.543, 2.021, -3.397], [-0.137, 2.233, -2.257], [-0.421, -0.014, -4.372], [0.977, 0.22, -3.225], [2.255, 0.553, 1.223], [1.917, 2.207, 3.055], [-0.067, 2.031, 4.522], [-1.701, 0.208, 4.172], [-1.349, -1.436, 2.334]]}

Double bond: C2=C3
Aromatic bonds: C8:C9, C8:C13, C9:C10, C10:C11, C11:C12, C12:C13

Angles: C1–C2–C3 127°, C1–C2–O7 109°, C3–C2–O7 124°, C2–C3–C4 124°, C3–C4–C5 119°, C3–C4–C6 121°, C5–C4–C6 60°, C4–C5–C6 60°, C4–C6–C5 60°, C2–O7–C8 118°, O7–C8–C9 119°, O7–C8–C13 119°, C9–C8–C13 121°, C8–C9–C10 119°, C9–C10–C11 120°, C10–C11–C12 120°, C11–C12–C13 120°, C8–C13–C12 119°

C2=C3 E: O7 and C4 on opposite sides

O=C(O)C[C@@H]1CC[C@H](Br)CC1

{"atoms": ["O", "C", "O", "C", "C", "C", "C", "C", "Br", "C", "C", "H", "H", "H", "H", "H", "H", "H", "H", "H", "H", "H", "H", "H"],
 "positions": [[-1.199, 2.664, 1.322], [-0.475, 2.848, 0.378], [0.055, 4.058, 0.099], [-0.068, 1.818, -0.639], [-0.349, 0.391, -0.196], [0.567, -0.027, 0.953], [0.298, -1.462, 1.387], [0.381, -2.445, 0.233], [2.255, -2.648, -0.339], [-0.471, -2.013, -0.948], [-0.198, -0.574, -1.37], [-0.276, 4.66, 0.778], [-0.616, 2.054, -1.555], [0.989, 1.959, -0.871], [-1.383, 0.347, 0.162], [1.608, 0.065, 0.631], [0.425, 0.642, 1.803], [0.976, -1.762, 2.184], [-0.722, -1.53, 1.783], [0.118, -3.448, 0.556], [-0.33, -2.698, -1.781], [-1.515, -2.1, -0.627], [0.816, -0.5, -1.773], [-0.884, -0.296, -2.172]]}

Double bond: O1=C2

Angles: O1–C2–O3 122°, O1–C2–C4 126°, O3–C2–C4 112°, C2–C4–C5 113°, C4–C5–C6 111°, C4–C5–C11 111°, C6–C5–C11 110°, C5–C6–C7 111°, C6–C7–C8 113°, C7–C8–Br9 110°, C7–C8–C10 112°, Br9–C8–C10 110°, C8–C10–C11 113°, C5–C11–C10 111°

C8 [C@H]: H20, Br9, C10 anticlockwise seen from C7

CN(C)CC(=S)B(O)O

{"atoms": ["C", "N", "C", "C", "C", "S", "B", "O", "O", "H", "H", "H", "H", "H", "H", "H", "H", "H", "H"],
 "positions": [[2.246, -0.163, -0.252], [0.792, -0.168, -0.323], [0.352, 0.161, -1.675], [0.234, 0.786, 0.635], [-1.25, 0.601, 0.845], [-2.21, 1.889, 1.102], [-1.863, -0.887, 0.903], [-1.106, -1.946, 0.553], [-3.139, -1.072, 1.308], [2.565, -0.451, 0.747], [2.644, -0.882, -0.966], [2.664, 0.825, -0.485], [-0.735, 0.149, -1.726], [0.703, 1.155, -1.983], [0.738, -0.58, -2.371], [0.453, 1.826, 0.357], [0.709, 0.598, 1.603], [-0.247, -1.617, 0.221], [-3.551, -0.223, 1.506]]}

Double bond: C5=S6

Angles: C1–N2–C3 110°, C1–N2–C4 110°, C3–N2–C4 110°, N2–C4–C5 113°, C4–C5–S6 120°, C4–C5–B7 119°, S6–C5–B7 120°, C5–B7–O8 120°, C5–B7–O9 120°, O8–B7–O9 120°

C=C[C@H](CC(C)=O)S/C=C/S(C)(=O)=O

{"atoms": ["C", "C", "C", "C", "C", "C", "O", "S", "C", "C", "S", "C", "O", "O", "H", "H", "H", "H", "H", "H", "H", "H", "H", "H", "H", "H", "H", "H"],
 "positions": [[-2.218, 1.013, 0.169], [-1.678, -0.181, 0.404], [-0.657, -0.809, -0.486], [-1.119, -2.157, -1.024], [-2.168, -2.006, -2.113], [-3.055, -3.197, -2.348], [-2.263, -0.988, -2.759], [0.899, -1.129, 0.422], [1.292, 0.471, 0.954], [2.437, 0.793, 1.565], [2.651, 2.425, 2.151], [3.913, 3.085, 1.107], [3.186, 2.35, 3.479], [1.446, 3.16, 1.894], [-1.941, 1.588, -0.704], [-2.953, 1.438, 0.836], [-1.962, -0.753, 1.282], [-0.434, -0.153, -1.325], [-1.503, -2.787, -0.218], [-0.281, -2.701, -1.472], [-3.742, -3.295, -1.505], [-2.466, -4.113, -2.392], [-3.621, -3.066, -3.264], [0.537, 1.236, 0.808], [3.237, 0.1, 1.786], [4.807, 2.473, 1.197], [3.55, 3.111, 0.084], [4.108, 4.091, 1.472]]}

Double bonds: C1=C2, C5=O7, C9=C10, S11=O13, S11=O14

Angles: C1–C2–C3 123°, C2–C3–C4 112°, C2–C3–S8 111°, C4–C3–S8 106°, C3–C4–C5 112°, C4–C5–C6 116°, C4–C5–O7 121°, C6–C5–O7 122°, C3–S8–C9 101°, S8–C9–C10 124°, C9–C10–S11 119°, C10–S11–C12 104°, C10–S11–O13 108°, C10–S11–O14 108°, C12–S11–O13 107°, C12–S11–O14 108°, O13–S11–O14 120°

C3 [C@H]: H18, C4, S8 anticlockwise seen from C2
C9=C10 E: S8 and S11 on opposite sides